**Bond strengths, calculated (isolated molecules, 298.15 K, machine-learned potential, ±0.02 eV)**

**N#CCCCCc1ccccc1**

{"bond": "C-C", "radicals_formed": "[C]#N + [CH2]CCCc1ccccc1", "bond_dissociation_enthalpy_ev": 5.269}
{"bond": "C-C", "radicals_formed": "[CH2]C#N + [CH2]CCc1ccccc1", "bond_dissociation_enthalpy_ev": 3.635}
{"bond": "C-C", "radicals_formed": "[CH2]CC#N + [CH2]Cc1ccccc1", "bond_dissociation_enthalpy_ev": 3.970}
{"bond": "C-C", "radicals_formed": "[CH2]CCC#N + [CH2]c1ccccc1", "bond_dissociation_enthalpy_ev": 3.381}
{"bond": "C-C", "radicals_formed": "[CH2]CCCC#N + [c]1ccccc1", "bond_dissociation_enthalpy_ev": 4.460}
{"bond": "C-H", "radicals_formed": "N#C[CH]CCCc1ccccc1 + [H]", "bond_dissociation_enthalpy_ev": 4.013}
{"bond": "C-H", "radicals_formed": "N#CC[CH]CCc1ccccc1 + [H]", "bond_dissociation_enthalpy_ev": 4.304}
{"bond": "C-H", "radicals_formed": "N#CCC[CH]Cc1ccccc1 + [H]", "bond_dissociation_enthalpy_ev": 4.320}
{"bond": "C-H", "radicals_formed": "N#CCCC[CH]c1ccccc1 + [H]", "bond_dissociation_enthalpy_ev": 3.837}
{"bond": "C-H", "radicals_formed": "N#CCCCCc1[c]cccc1 + [H]", "bond_dissociation_enthalpy_ev": 4.874}
{"bond": "C-H", "radicals_formed": "N#CCCCCc1c[c]ccc1 + [H]", "bond_dissociation_enthalpy_ev": 4.881}
{"bond": "C-H", "radicals_formed": "N#CCCCCc1cc[c]cc1 + [H]", "bond_dissociation_enthalpy_ev": 4.900}

**OCC1CN1[SiH3]**

{"bond": "C-O", "radicals_formed": "[OH] + [CH2]C1CN1[SiH3]", "bond_dissociation_enthalpy_ev": 4.083}
{"bond": "C-C", "radicals_formed": "[CH2]O + [SiH3]N1[CH]C1", "bond_dissociation_enthalpy_ev": 4.056}
{"bond": "N-Si", "radicals_formed": "OCC1C[N]1 + [SiH3]", "bond_dissociation_enthalpy_ev": 4.027}
{"bond": "O-H", "radicals_formed": "[O]CC1CN1[SiH3] + [H]", "bond_dissociation_enthalpy_ev": 4.662}
{"bond": "C-H", "radicals_formed": "O[CH]C1CN1[SiH3] + [H]", "bond_dissociation_enthalpy_ev": 4.003}
{"bond": "C-H", "radicals_formed": "OC[C]1CN1[SiH3] + [H]", "bond_dissociation_enthalpy_ev": 4.499}
{"bond": "C-H", "radicals_formed": "OCC1[CH]N1[SiH3] + [H]", "bond_dissociation_enthalpy_ev": 4.505}
{"bond": "Si-H", "radicals_formed": "OCC1CN1[SiH2] + [H]", "bond_dissociation_enthalpy_ev": 3.967}

**O=[N+]([O-])c1ccc(C2=CCCC2)cc1**

{"bond": "C-C", "radicals_formed": "O=[N+]([O-])c1cc[c]cc1 + [C]1=CCCC1", "bond_dissociation_enthalpy_ev": 5.292}
{"bond": "C-H", "radicals_formed": "O=[N+]([O-])c1[c]cc(C2=CCCC2)cc1 + [H]", "bond_dissociation_enthalpy_ev": 5.002}
{"bond": "C-H", "radicals_formed": "O=[N+]([O-])c1c[c]c(C2=CCCC2)cc1 + [H]", "bond_dissociation_enthalpy_ev": 4.897}
{"bond": "C-H", "radicals_formed": "O=[N+]([O-])c1ccc(C2=[C]CCC2)cc1 + [H]", "bond_dissociation_enthalpy_ev": 4.919}
{"bond": "C-H", "radicals_formed": "O=[N+]([O-])c1ccc(C2=C[CH]CC2)cc1 + [H]", "bond_dissociation_enthalpy_ev": 3.408}
{"bond": "C-H", "radicals_formed": "O=[N+]([O-])c1ccc(C2=CC[CH]C2)cc1 + [H]", "bond_dissociation_enthalpy_ev": 4.205}
{"bond": "C-H", "radicals_formed": "O=[N+]([O-])c1ccc(C2=CCC[CH]2)cc1 + [H]", "bond_dissociation_enthalpy_ev": 3.717}
{"bond": "C-N", "radicals_formed": "O=[N+][O-] + [c]1ccc(C2=CCCC2)cc1", "bond_dissociation_enthalpy_ev": 3.231}